# Bond strengths, computed (gas phase, 298.15 K, some bonds left out, from a machine-learned potential, ±1.8 kJ/mol)

## CN(C)c1cccc(S(C)(=O)=O)c1

| bond | radicals formed | bond dissociation enthalpy (kJ/mol) |
| --- | --- | --- |
| C-N | [CH3] (methyl radical) + C[N]c1cccc(S(C)(=O)=O)c1 | 299.3 |
| C-N | C[N]C + CS(=O)(=O)c1c[c]ccc1 | 402.5 |
| C-S | CN(C)c1c[c]ccc1 + C[S](=O)=O | 350.8 |
| C-S | CN(C)c1cccc([S](=O)=O)c1 + [CH3] (methyl radical) | 299.3 |
| C-H | [CH2]N(C)c1cccc(S(C)(=O)=O)c1 + [H] (hydrogen atom) | 378.4 |
| C-H | CN(C)c1[c]ccc(S(C)(=O)=O)c1 + [H] (hydrogen atom) | 466.7 |
| C-H | CN(C)c1c[c]cc(S(C)(=O)=O)c1 + [H] (hydrogen atom) | 471.1 |
| C-H | CN(C)c1cc[c]c(S(C)(=O)=O)c1 + [H] (hydrogen atom) | 483.2 |
| C-H | [CH2]S(=O)(=O)c1cccc(N(C)C)c1 + [H] (hydrogen atom) | 436.6 |
| C-H | CN(C)c1[c]c(S(C)(=O)=O)ccc1 + [H] (hydrogen atom) | 473.2 |

## O=C(CCO)NO

| bond | radicals formed | bond dissociation enthalpy (kJ/mol) |
| --- | --- | --- |
| C-C | [CH2]C(=O)NO + [CH2]O | 354.5 |
| C-O | [CH2]CC(=O)NO + [OH] (hydroxyl radical) | 403.2 |
| C-N | O=[C]CCO + [NH]O | 330.5 |
| N-O | [NH]C(=O)CCO + [OH] (hydroxyl radical) | 296.1 |
| C-H | O=C([CH]CO)NO + [H] (hydrogen atom) | 400.3 |
| C-H | O=C(C[CH]O)NO + [H] (hydrogen atom) | 394.2 |
| O-H | [O]CCC(=O)NO + [H] (hydrogen atom) | 446.3 |
| N-H | O=C(CCO)[N]O + [H] (hydrogen atom) | 357.7 |
| O-H | [O]NC(=O)CCO + [H] (hydrogen atom) | 336.1 |

## CCCC(=O)Br

| bond | radicals formed | bond dissociation enthalpy (kJ/mol) |
| --- | --- | --- |
| C-C | [CH3] (methyl radical) + [CH2]CC(=O)Br | 377.7 |
| C-C | [CH2]C (ethyl radical) + [CH2]C(=O)Br | 357.6 |
| C-Br | CCC[C]=O + [Br] (bromine atom) | 292.5 |
| C-H | [CH2]CCC(=O)Br + [H] (hydrogen atom) | 425.7 |
| C-H | C[CH]CC(=O)Br + [H] (hydrogen atom) | 414.7 |
| C-H | CC[CH]C(=O)Br + [H] (hydrogen atom) | 389.6 |

## CC(CC#N)CC(=O)O

| bond | radicals formed | bond dissociation enthalpy (kJ/mol) |
| --- | --- | --- |
| C-C | [CH3] (methyl radical) + N#CC[CH]CC(=O)O | 381.1 |
| C-C | C[CH]CC(=O)O + [CH2]C#N | 348.7 |
| C-C | [CH2]C(C)CC(=O)O + [C]#N | 513.0 |
| C-C | C[CH]CC#N + [CH2]C(=O)O | 363.9 |
| C-C | [CH2]C(C)CC#N + O=[C]O | 393.7 |
| C-O | CC(C[C]=O)CC#N + [OH] (hydroxyl radical) | 460.6 |
| C-H | [CH2]C(CC#N)CC(=O)O + [H] (hydrogen atom) | 430.0 |
| C-H | C[C](CC#N)CC(=O)O + [H] (hydrogen atom) | 412.2 |
| C-H | CC([CH]C#N)CC(=O)O + [H] (hydrogen atom) | 393.4 |
| C-H | CC([CH]C(=O)O)CC#N + [H] (hydrogen atom) | 399.9 |
| O-H | CC(CC#N)CC([O])=O + [H] (hydrogen atom) | 463.9 |

## C=NCNC(C)=O

| bond | radicals formed | bond dissociation enthalpy (kJ/mol) |
| --- | --- | --- |
| C-N | C=[N] + [CH2]NC(C)=O | 286.0 |
| C-N | [CH2]N=C + CC([NH])=O | 354.6 |
| C-N | C=NC[NH] + C[C]=O (acetyl radical) | 402.9 |
| C-C | C=NCN[C]=O + [CH3] (methyl radical) | 371.9 |
| C-H | [CH]=NCNC(C)=O + [H] (hydrogen atom) | 415.4 |
| C-H | C=N[CH]NC(C)=O + [H] (hydrogen atom) | 328.5 |
| N-H | C=NC[N]C(C)=O + [H] (hydrogen atom) | 456.3 |
| C-H | [CH2]C(=O)NCN=C + [H] (hydrogen atom) | 412.0 |

## NCc1nnco1

| bond | radicals formed | bond dissociation enthalpy (kJ/mol) |
| --- | --- | --- |
| C-N | [NH2] (amino radical) + [CH2]c1nnco1 | 316.1 |
| C-C | [CH2]N + [c]1nnco1 | 451.0 |
| N-H | [NH]Cc1nnco1 + [H] (hydrogen atom) | 425.2 |
| C-H | N[CH]c1nnco1 + [H] (hydrogen atom) | 334.9 |
| C-H | NCc1nn[c]o1 + [H] (hydrogen atom) | 504.1 |